**Bonds broken and formed (calculated, gas phase, 298.15 K, bond dissociation enthalpies in kcal/mol, from a machine-learned potential, ±0.5 kcal/mol)**

CS(=O)(=O)NC[N+](=O)[O-] + C (methane) -> CS(C)(=O)=O (dimethyl sulfone) + NC[N+](=O)[O-]; broken S-N in CS(=O)(=O)NC[N+](=O)[O-] 74.0, C-H in C (methane) 104.7; formed S-C in CS(C)(=O)=O (dimethyl sulfone) 72.3, N-H in NC[N+](=O)[O-] 101.5; ΔH 178.7 - 173.8 = 4.9 kcal/mol